## Computed tautomers (isolated molecules, 298.15 K, machine-learned potential, ±0.02 eV)

tautomer A            tautomer B              ΔH (A to B) (eV)  ΔG (A to B) (eV)
CC(C)C1CC(C#N)CCC1=O  CC(C)C1=C(O)CCC(C#N)C1  0.368             0.351
CC(C)C1CC(C#N)CCC1=O  CC(C)C1CC(C#N)CC=C1O    0.408             0.399